**Diels-Alder reaction with 1,3-butadiene with C=CC=C by substituent (computed, gas phase, 298.15 K, ±0.8 kcal/mol)**

substituent	molecule	product	reaction enthalpy (kcal/mol)
tert-butyl	C=CC(OC(=O)CP(C)C)C(C)(C)C	CP(C)CC(=O)OC(C1CC=CCC1)C(C)(C)C	-36.9
methylthio	C=CC(OC(=O)CP(C)C)SC	CSC(OC(=O)CP(C)C)C1CC=CCC1	-40.8
mercapto	C=CC(S)OC(=O)CP(C)C	CP(C)CC(=O)OC(S)C1CC=CCC1	-42.3
carboxy	C=CC(OC(=O)CP(C)C)C(=O)O	CP(C)CC(=O)OC(C(=O)O)C1CC=CCC1	-41.2
cyanomethyl	C=CC(CC#N)OC(=O)CP(C)C	CP(C)CC(=O)OC(CC#N)C1CC=CCC1	-41.5
phenyl	C=CC(OC(=O)CP(C)C)c1ccccc1	CP(C)CC(=O)OC(c1ccccc1)C1CC=CCC1	-40.9
H	C=CCOC(=O)CP(C)C	CP(C)CC(=O)OCC1CC=CCC1	-41.6